# Calculated vibrations (gas phase, harmonic)

## CC(C)[C@@H]1CCCC[C@H]1CO, C10H20O

Harmonic vibrations (cm^-1): 65, 90, 106, 146, 202, 234, 242, 246, 263, 280, 304, 336, 378, 405, 435, 461, 484, 577, 640, 778, 820, 850, 878, 892, 919, 930, 947, 975, 991, 1002, 1030, 1053, 1082, 1094, 1105, 1127, 1142, 1161, 1197, 1216, 1221, 1238, 1271, 1282, 1292, 1323, 1336, 1345, 1363, 1373, 1379, 1388, 1393, 1402, 1407, 1412, 1423, 1451, 1490, 1492, 1494, 1497, 1505, 1508, 1514, 1518, 1531, 2996, 3006, 3011, 3014, 3020, 3024, 3026, 3029, 3033, 3035, 3044, 3068, 3072, 3078, 3082, 3102, 3105, 3107, 3110, 3863
Zero-point energy: 7.858 eV
Entropy at 298.15 K (vibrations below 60 cm^-1 counted as 60): 446.2 J/(mol K)
Rotational constants (GHz): 1.222, 0.960, 0.666

## CC(C)[C@@H]1CCCC[C@H]1N(C)C, C11H23N

Harmonic vibrations (cm^-1): 49, 78, 96, 149, 152, 225, 239, 245, 250, 254, 270, 296, 312, 341, 346, 414, 441, 445, 476, 520, 571, 579, 784, 813, 854, 871, 892, 916, 927, 957, 965, 976, 1024, 1048, 1071, 1073, 1089, 1091, 1109, 1114, 1124, 1163, 1181, 1192, 1220, 1231, 1245, 1274, 1296, 1315, 1322, 1328, 1349, 1365, 1370, 1378, 1389, 1393, 1397, 1408, 1417, 1420, 1444, 1472, 1488, 1490, 1492, 1493, 1496, 1503, 1503, 1508, 1514, 1515, 1517, 1526, 2948, 2956, 2982, 3006, 3016, 3019, 3024, 3026, 3027, 3033, 3051, 3064, 3070, 3070, 3073, 3079, 3084, 3099, 3100, 3106, 3112, 3115, 3120
Zero-point energy: 8.942 eV
Entropy at 298.15 K (vibrations below 60 cm^-1 counted as 60): 472.2 J/(mol K)
Rotational constants (GHz): 0.966, 0.866, 0.567

## CC(C)[C@@H]1CCCC[C@@H]1S, C9H18S

Harmonic vibrations (cm^-1): 64, 108, 152, 164, 196, 218, 235, 269, 292, 335, 366, 391, 430, 440, 481, 538, 582, 640, 790, 833, 856, 887, 897, 924, 929, 935, 975, 979, 1024, 1057, 1072, 1097, 1113, 1145, 1153, 1174, 1200, 1232, 1260, 1278, 1302, 1320, 1325, 1340, 1357, 1373, 1379, 1388, 1393, 1403, 1405, 1421, 1482, 1491, 1495, 1496, 1506, 1509, 1510, 1526, 2714, 2962, 3012, 3015, 3022, 3024, 3028, 3032, 3040, 3072, 3075, 3081, 3090, 3094, 3096, 3103, 3120, 3126
Zero-point energy: 6.933 eV
Entropy at 298.15 K (vibrations below 60 cm^-1 counted as 60): 429.9 J/(mol K)
Rotational constants (GHz): 1.438, 0.931, 0.685

## CC(C)[C@@H]1CCCC[C@H]1S, C9H18S

Harmonic vibrations (cm^-1): 42, 87, 155, 170, 189, 232, 246, 256, 274, 324, 346, 356, 405, 429, 458, 506, 576, 716, 788, 827, 863, 876, 912, 922, 934, 958, 968, 977, 1032, 1049, 1074, 1090, 1106, 1126, 1172, 1185, 1220, 1236, 1260, 1270, 1307, 1316, 1328, 1347, 1369, 1373, 1380, 1390, 1391, 1397, 1409, 1423, 1488, 1490, 1493, 1495, 1505, 1507, 1515, 1518, 2688, 2976, 3015, 3019, 3023, 3026, 3029, 3034, 3042, 3054, 3075, 3079, 3087, 3091, 3104, 3105, 3109, 3112
Zero-point energy: 6.926 eV
Entropy at 298.15 K (vibrations below 60 cm^-1 counted as 60): 434.5 J/(mol K)
Rotational constants (GHz): 1.220, 1.012, 0.645

## CC(C)[C@@H]1CCCC[C@@H]1S(C)(=O)=O, C10H20O2S

Harmonic vibrations (cm^-1): 33, 91, 112, 137, 164, 190, 220, 234, 246, 259, 280, 288, 336, 345, 372, 384, 418, 440, 472, 478, 509, 554, 611, 711, 769, 798, 848, 856, 888, 917, 930, 934, 964, 971, 976, 980, 1026, 1060, 1070, 1092, 1120, 1144, 1154, 1162, 1182, 1201, 1231, 1252, 1280, 1307, 1319, 1330, 1346, 1348, 1355, 1364, 1374, 1389, 1396, 1402, 1404, 1408, 1422, 1461, 1464, 1489, 1492, 1494, 1501, 1508, 1510, 1512, 1530, 2961, 3012, 3023, 3025, 3028, 3046, 3055, 3060, 3063, 3066, 3080, 3090, 3096, 3097, 3104, 3114, 3129, 3137, 3163, 3179
Zero-point energy: 8.018 eV
Entropy at 298.15 K (vibrations below 60 cm^-1 counted as 60): 480.3 J/(mol K)
Rotational constants (GHz): 0.871, 0.700, 0.485

## CC(C)[C@@H]1CCCC[C@H]1S(C)(=O)=O, C10H20O2S

Harmonic vibrations (cm^-1): 57, 80, 93, 138, 156, 201, 221, 228, 236, 253, 257, 280, 301, 327, 334, 397, 413, 426, 465, 493, 505, 546, 575, 705, 788, 809, 848, 869, 892, 918, 934, 954, 963, 970, 976, 982, 1033, 1053, 1074, 1091, 1104, 1126, 1146, 1176, 1185, 1220, 1237, 1255, 1267, 1307, 1317, 1328, 1348, 1350, 1363, 1370, 1375, 1385, 1392, 1394, 1409, 1410, 1427, 1462, 1464, 1490, 1492, 1493, 1498, 1505, 1508, 1518, 1519, 2986, 3017, 3019, 3028, 3029, 3032, 3037, 3042, 3063, 3070, 3080, 3085, 3095, 3103, 3108, 3115, 3121, 3129, 3166, 3177
Zero-point energy: 8.009 eV
Entropy at 298.15 K (vibrations below 60 cm^-1 counted as 60): 486.9 J/(mol K)
Rotational constants (GHz): 0.838, 0.661, 0.450